# Electron affinities of radicals, computed (gas phase, 298.15 K, machine-learned potential, ±0.6 kcal/mol)

radical: anion | electron affinity (kcal/mol)
[CH2]C(=O)Oc1c[nH]c(-c2ccccc2)n1: [CH2-]C(=O)Oc1c[nH]c(-c2ccccc2)n1 | 47.9
CC(=O)OC1=C[N]C(c2ccccc2)=N1: CC(=O)Oc1c[n-]c(-c2ccccc2)n1 | 65.4